Computed geometry (isolated molecules, Å, at the energy minimum)

C#C/C=C/c1cccc(CC=C)c1, C13H12:

25
C13H12
H 0.1474 1.2605 -3.4429
H 3.2475 2.4405 1.6146
H 0.1279 2.9250 -1.6136
C -1.2391 -5.4278 0.8974
C -0.4295 0.1236 0.1937
C -0.0279 1.8762 -1.3965
H -1.3885 -6.4720 1.0152
C -0.2070 -0.4051 -2.1400
H 2.3028 1.4364 0.3828
H -0.8402 2.1370 1.8622
C -0.0137 0.9418 -2.4228
H -0.6420 3.4202 0.6960
H -0.1972 -1.1338 -2.9399
H -0.5861 -0.1812 1.2206
H 1.2176 3.4972 2.3713
C 1.1719 2.7575 1.5795
C -0.2374 1.4723 -0.0756
C -0.6245 -2.2622 -0.5849
C -0.4198 -0.8344 -0.8279
H -0.9422 -2.2473 1.5071
H -0.5700 -2.9019 -1.4580
C -0.8746 -2.8395 0.6039
C 2.2991 2.1793 1.1685
C -0.2063 2.4785 1.0399
C -1.0680 -4.2408 0.7494

Rotational constants (GHz): 1.431, 0.397, 0.336

FC[C@H]1CC[C@H]1Cc1ccccc1, C12H15F:

28
C12H15F
H 2.2917 -0.5072 -0.6996
H -0.1704 1.9047 -1.2151
C -1.0981 1.5657 1.7311
H -0.5721 -1.3380 1.4282
C 0.8491 -2.5245 -3.0088
C 1.8017 -1.7120 -2.4055
C -0.7945 2.7584 0.7902
H 1.0387 1.7852 0.0702
H 0.9052 1.5700 2.5433
F -0.2905 0.3707 3.6238
C -0.7518 0.6155 0.5522
H 0.9434 -0.4617 1.3266
H -1.5606 -2.3572 -0.6313
H -1.1066 -3.3915 -2.8240
H -0.2356 3.5901 1.2186
C 0.0165 -0.6758 0.7915
C 0.3303 -1.3535 -0.5139
H -1.6998 3.1455 0.3283
C -0.3629 -2.7547 -2.3656
C -0.0307 1.7927 -0.1431
H 2.7485 -1.5319 -2.8953
C -0.1318 1.5368 2.8823
H 1.0510 -2.9803 -3.9677
C -0.6174 -2.1718 -1.1302
C 1.5422 -1.1330 -1.1673
H -2.1138 1.4928 2.1180
H -1.6715 0.3876 0.0093
H -0.3100 2.3774 3.5537

Rotational constants (GHz): 1.718, 0.401, 0.375

FC[C@H]1CC[C@@H]1Cc1ccccc1, C12H15F:

28
C12H15F
H -0.0436 -1.0302 4.5112
H 1.1843 1.1342 0.9150
C 0.3733 -1.8830 2.5831
H -0.4872 1.7940 -0.7907
H 0.2761 -0.3779 -3.7258
C 0.4182 1.2605 -1.0956
C 1.4839 1.5084 -0.0642
H 0.4268 2.4803 -3.0049
H -1.1333 0.5319 -3.1444
H 1.7281 2.5692 0.0079
H -1.2505 -1.8666 -1.1869
C -1.4983 -0.0897 1.5962
F 2.6555 0.8431 -0.4208
H 1.7953 1.3681 -2.7806
H -2.0069 -0.2949 -0.9592
H 0.5918 -2.5315 0.5520
C -0.0941 0.2733 -2.9374
C -0.8551 -0.9546 0.7126
H 1.1029 -2.5850 2.9618
C -1.2102 -0.1142 2.9580
H -1.7194 0.5644 3.6282
C -0.2706 -1.0094 3.4549
H 0.9716 -0.8069 -1.3807
C 0.0706 -0.1975 -1.4759
C -1.0963 -0.8685 -0.7701
C 0.0822 -1.8537 1.2254
H -2.2319 0.6094 1.2145
C 0.7366 1.5266 -2.5838

Rotational constants (GHz): 1.381, 0.525, 0.465

C=C[C@H]1C[C@@H](C#N)C(=O)O1, C7H7NO2:

17
C7H7NO2
C 0.7916 -1.6671 -0.5360
H -0.3976 -3.3303 -0.0380
H -1.6835 1.5410 0.7401
H 1.3494 -3.6968 -0.5139
H -1.2099 -1.0970 -0.0958
O -0.7785 2.3825 -1.8727
H -0.1810 -0.0506 1.8339
H 1.7588 -1.3023 -0.8614
C -0.2395 -0.6282 -0.2723
H 1.1874 0.5226 0.8678
C -0.0707 2.8389 0.9453
N 0.3987 3.8019 1.3784
O -0.3705 0.2207 -1.4374
C 0.5710 -2.9663 -0.3540
C -0.6334 1.5940 0.4427
C 0.1145 0.3328 0.8619
C -0.6068 1.5041 -1.0886

Rotational constants (GHz): 2.790, 0.849, 0.692

O=C(/C=C(\O)OC(F)(F)F)CCl, C5H4ClF3O3:

16
C5H4ClF3O3
C -1.2804 0.0475 2.7288
H -0.6230 -0.2271 3.5488
C -0.4245 0.3483 1.5211
Cl -2.4670 -1.2522 2.5154
H -1.8155 0.9531 2.9987
H -1.2240 -1.1907 0.1767
F 0.8092 -1.1829 -3.8796
C 1.0985 -0.3524 -2.8993
C 0.3185 -0.0064 -0.6969
O 1.1768 0.9520 -0.6080
F 0.9105 0.8856 -3.3181
H 1.0408 1.3062 0.3597
C -0.5288 -0.3837 0.3122
F 2.3677 -0.5064 -2.5687
O 0.3873 1.2893 1.6750
O 0.2541 -0.6804 -1.8659

Rotational constants (GHz): 1.862, 0.337, 0.301

C=C[C@H](CCl)C[C@H](Br)C=C, C8H12BrCl:

22
C8H12BrCl
H 0.4344 -0.6233 -3.5218
C 0.6504 -0.9745 -1.4556
Cl 1.1198 -3.1394 0.8778
H 1.8699 0.2861 -0.2706
C 0.8534 -0.2930 -2.5823
C 0.0812 -0.1243 0.8308
C 2.0517 -1.6540 0.5052
H 2.4766 -1.3203 1.4484
Br 0.5120 2.6599 0.2926
H -0.6414 -0.9379 0.9367
C -3.0828 1.5528 0.8437
H -3.3349 1.4380 -0.2021
H 0.0486 -1.8770 -1.4704
C 1.1956 -0.5624 -0.1207
C -0.6935 1.0953 0.3665
H -3.8872 1.7701 1.5307
H -1.0314 0.9797 -0.6601
H 0.4957 0.0699 1.8232
H 1.4426 0.6152 -2.5897
H -1.5833 1.5611 2.3167
H 2.8488 -1.9563 -0.1671
C -1.8261 1.4343 1.2679

Rotational constants (GHz): 1.080, 0.412, 0.370